Bond dissociation enthalpy by substituent (computed, isolated molecules, 298.15 K, from a machine-learned potential, ±0.02 eV)

substituent	molecule	product	bond dissociation enthalpy (eV)
4-methoxyphenyl	COc1ccc(CC(=O)CO)cc1	[CH2]c1ccc(OC)cc1 + O=[C]CO	3.213
cyano	N#CCC(=O)CO	[CH2]C#N + O=[C]CO	3.310
acetyl	CC(=O)CC(=O)CO	[CH2]C(C)=O + O=[C]CO	3.453
allyl	C=CCCC(=O)CO	[CH2]CC=C + O=[C]CO	3.776
carboxymethyl	O=C(O)CCC(=O)CO	[CH2]CC(=O)O + O=[C]CO	3.820

substituent	molecule	product	bond dissociation enthalpy (eV)
acetyl	CC(=O)COCC(=O)O	CC(=O)C[O] + [CH2]C(=O)O	3.408
carbamoyl	NC(=O)COCC(=O)O	NC(=O)C[O] + [CH2]C(=O)O	3.424
isopropyl	CC(C)COCC(=O)O	CC(C)C[O] + [CH2]C(=O)O	3.436
vinyl	C=CCOCC(=O)O	C=CC[O] + [CH2]C(=O)O	3.449
phenyl	O=C(O)COCc1ccccc1	[CH2]C(=O)O + [O]Cc1ccccc1	3.458